Tautomers, calculated (gas phase, 298.15 K, from a machine-learned potential, ±2 kJ/mol):

tautomer A	tautomer B	ΔH (A to B) (kJ/mol)	ΔG (A to B) (kJ/mol)
C=C(O)ON1CCOC(SC)C1	CSC1CN(OC(C)=O)CCO1	-97.3	-100.7
CS(=O)(=O)C(CC1CC1)=C(O)NCC(F)(F)F	CS(=O)(=O)C(CC1CC1)C(=O)NCC(F)(F)F	-69.3	-71.9
CS(=O)(=O)C(CC1CC1)C(O)=NCC(F)(F)F	CS(=O)(=O)C(CC1CC1)C(=O)NCC(F)(F)F	-52.4	-53.0
C=CC(N=CCCC)C1CCC1	C=CC(NC=CCC)C1CCC1	20.0	18.9
C=C(O)CC1CNN=N1	CC(=O)CC1CN=NN1	-47.8	-51.9
CC(O)=CC1CN=NN1	CC(=O)CC1CN=NN1	-38.6	-42.1
CC(=O)CC1CNN=N1	CC(=O)CC1CN=NN1	-2.8	-1.9
C=C(O)CC1CN=NN1	CC(=O)CC1CN=NN1	-47.6	-50.3
CC(CC=C(N)O)c1ccccc1	CC(CCC(N)=O)c1ccccc1	-95.0	-96.4
CC(CCC(=N)O)c1ccccc1	CC(CCC(N)=O)c1ccccc1	-52.5	-53.0
CC(=O)Oc1cnccc1C(=N)O	CC(=O)Oc1cnccc1C(N)=O	-50.0	-51.2
C=C(O)Oc1cnccc1C(=N)O	CC(=O)Oc1cnccc1C(N)=O	-155.3	-157.0
C=C(O)Oc1cnccc1C(N)=O	CC(=O)Oc1cnccc1C(N)=O	-96.2	-100.7
CC(O)=C1CCN(S(C)(=O)=O)C1	CC(=O)C1CCN(S(C)(=O)=O)C1	-42.7	-41.8
C=C(O)C1CCN(S(C)(=O)=O)C1	CC(=O)C1CCN(S(C)(=O)=O)C1	-44.2	-50.3